Isomers (calculated, isolated molecules, 298.15 K):

**C8H14N2OS (±2 kJ/mol)**

isomer: relative enthalpy (kJ/mol)
CS[C@@]1(C#N)CCC[C@@H](NO)C1: 174
CC(C)(C)[C@@](N)(O)c1ccsn1: 0

**C10H10F2O (±1 kJ/mol)**

FC(F)[C@@H]1C[C@@H]1/C=C/c1ccco1: 1
FC(F)[C@@H]1C[C@H]1/C=C/c1ccco1: 0
FC(F)[C@@H]1C[C@@H]1/C=C\c1ccco1: 8
FC(F)[C@@H]1C[C@H]1/C=C\c1ccco1: 1

**C3H6N2O2 (±0.7 kJ/mol)**

COC(=O)/C=N/N: 16
COC(=O)/C=N\N: 0